Bond dissociation enthalpy by substituent (calculated, gas phase, 298.15 K, ±0.5 kcal/mol):

| substituent | molecule | product | bond dissociation enthalpy (kcal/mol) |
| --- | --- | --- | --- |
| vinyl | C=CC1CCCCC1 (vinylcyclohexane) | C=C[C]1CCCCC1 + [H] | 83.7 |
| isopropyl | CC(C)C1CCCCC1 (isopropylcyclohexane) | CC(C)[C]1CCCCC1 + [H] | 96.8 |
| benzyl | c1ccc(CC2CCCCC2)cc1 (benzylcyclohexane) | c1ccc(C[C]2CCCCC2)cc1 + [H] | 97.4 |
| bromo | BrC1CCCCC1 (bromocyclohexane) | Br[C]1CCCCC1 + [H] | 97.6 |
| acetoxy | CC(=O)OC1CCCCC1 (acetoxycyclohexane) | CC(=O)O[C]1CCCCC1 + [H] | 99.6 |

| substituent | molecule | product | bond dissociation enthalpy (kcal/mol) |
| --- | --- | --- | --- |
| ethynyl | C#Cc1ccccc1C1CC1 | C#Cc1ccc[c]c1C1CC1 + [H] | 111.6 |
| H | c1ccc(C2CC2)cc1 (cyclopropylbenzene) | [c]1ccccc1C1CC1 + [H] | 112.0 |
| chloro | Clc1ccccc1C1CC1 | Clc1ccc[c]c1C1CC1 + [H] | 112.0 |
| mercapto | Sc1ccccc1C1CC1 | Sc1ccc[c]c1C1CC1 + [H] | 112.3 |
| amino | Nc1ccccc1C1CC1 | Nc1ccc[c]c1C1CC1 + [H] | 112.4 |

| substituent | molecule | product | bond dissociation enthalpy (kcal/mol) |
| --- | --- | --- | --- |
| phenyl | NC(=O)c1nc(-c2ccccc2)c[nH]1 | NC(=O)c1nc(-c2ccccc2)[c][nH]1 + [H] | 120.2 |
| isopropyl | CC(C)c1c[nH]c(C(N)=O)n1 | CC(C)c1[c][nH]c(C(N)=O)n1 + [H] | 120.4 |
| hydroxy | NC(=O)c1nc(O)c[nH]1 | NC(=O)c1nc(O)[c][nH]1 + [H] | 120.7 |
| formyl | NC(=O)c1nc(C=O)c[nH]1 | NC(=O)c1nc(C=O)[c][nH]1 + [H] | 122.1 |
| fluoro | NC(=O)c1nc(F)c[nH]1 | NC(=O)c1nc(F)[c][nH]1 + [H] | 122.8 |